Computed positions (Å) and forces (eV/Å, ±0.009), distorted molecules. Atoms in the order of the SMILES, hydrogens last

CC(=O)/N=C/C=C/C(N)=O:

Energy above the relaxed shape: 0.96 eV

atom x y z Fx Fy Fz
C1 -3.57 0.38 1.91 2.71 -1.88 1.41
C2 -2.06 0.69 1.94 -0.55 -0.40 -1.41
O3 -1.59 1.66 2.45 0.28 0.77 0.86
N4 -1.24 -0.23 1.20 0.78 0.48 -1.08
C5 -0.33 0.32 0.43 -0.62 -3.34 1.27
C6 0.63 -0.56 -0.32 -6.51 -1.05 4.63
C7 1.52 -0.06 -1.03 5.72 2.33 -4.42
C8 2.44 -1.01 -1.78 1.20 0.41 -1.06
N9 3.44 -0.35 -2.53 0.53 0.07 -0.01
O10 2.33 -2.22 -1.78 -0.11 0.63 0.20
H11 -3.68 -0.58 2.49 -0.24 1.02 -0.46
H12 -4.04 1.21 2.35 -0.97 0.79 0.41
H13 -3.81 0.17 0.91 -0.64 -0.06 -1.17
H14 -0.19 1.34 0.43 0.10 2.01 -0.22
H15 0.41 -1.60 -0.22 0.30 -0.62 -0.11
H16 1.67 1.03 -1.12 -0.09 -0.77 0.06
H17 4.21 -0.91 -3.05 -2.20 1.57 1.56
H18 3.49 0.69 -2.41 0.31 -1.97 -0.47

N#C[C@](O)(CN)[N+](=O)[O-]:

Energy above the relaxed shape: 0.25 eV

atom x y z Fx Fy Fz
N1 1.65 1.50 -2.28 -2.67 -1.30 2.68
C2 0.84 1.09 -1.49 3.36 1.69 -3.68
C3 -0.06 0.55 -0.52 0.51 -0.26 2.21
O4 -0.74 1.54 0.11 -0.28 0.11 -0.40
C5 0.75 -0.29 0.56 -0.55 -0.29 -0.81
N6 -0.16 -0.54 1.64 -0.11 0.07 0.85
N7 -0.97 -0.45 -1.18 1.45 -0.85 -2.58
O8 -0.43 -1.16 -2.07 -0.61 0.73 1.33
O9 -2.11 -0.50 -0.83 -1.37 -0.12 0.72
H10 -0.99 1.15 0.96 -0.10 -0.06 0.23
H11 1.13 -1.18 0.06 0.22 0.16 0.04
H12 1.54 0.34 0.93 0.37 0.17 -0.14
H13 0.32 -0.63 2.53 -0.03 0.18 -0.18
H14 -0.70 -1.38 1.54 -0.18 -0.24 -0.27

C=C(CO/C=C\C(C)C)SC:

Energy above the relaxed shape: 8.28 eV

atom x y z Fx Fy Fz
C1 2.33 -1.59 -2.05 3.99 3.45 -2.61
C2 1.20 -0.93 -2.02 -0.93 -0.84 1.04
C3 1.10 0.66 -1.98 -4.89 -3.87 -0.66
O4 0.49 0.96 -0.66 -0.13 0.29 -3.98
C5 1.30 0.68 0.39 0.95 1.34 -2.42
C6 0.65 0.54 1.51 3.03 -1.26 4.30
C7 -0.81 0.31 1.65 0.21 8.64 1.24
C8 -1.19 1.61 2.61 3.87 -1.76 1.32
C9 -1.38 -0.81 2.28 10.94 0.57 1.54
S10 -0.24 -2.12 -1.72 0.51 4.57 -0.41
C11 -1.47 -0.78 -2.20 -1.94 -6.53 -6.03
H12 2.49 -2.64 -2.30 -0.03 0.41 0.57
H13 3.25 -0.71 -2.38 -1.98 -3.18 1.23
H14 0.39 0.86 -2.97 1.48 0.28 3.13
H15 2.02 1.10 -2.13 2.01 0.86 -0.04
H16 2.35 0.88 0.12 -0.55 -0.28 1.13
H17 1.43 0.75 2.42 -2.41 -1.13 -1.67
H18 -1.22 0.86 0.84 -0.91 -1.20 -1.68
H19 -2.16 1.59 2.71 -5.49 -0.94 1.02
H20 -0.73 1.53 3.63 -0.21 -0.26 -0.74
H21 -1.14 2.63 2.37 1.48 1.45 -1.51
H22 -0.67 -0.82 3.47 -1.52 -0.10 -2.97
H23 -0.89 -1.58 1.85 0.84 -3.26 -1.28
H24 -2.13 -1.06 2.71 -9.58 -1.47 3.50
H25 -2.40 -1.58 -2.22 1.36 2.99 0.42
H26 -1.57 0.20 -1.93 -0.11 1.90 2.18
H27 -1.38 -0.61 -3.48 0.00 -0.67 3.39